# Bond dissociation enthalpy by substituent, calculated (isolated molecules, 298.15 K, ±2 kJ/mol)

{"substituent": "methylsulfonyl", "molecule": "CCC(O)C(=O)OCS(C)(=O)=O", "product": "CC[C](O)C(=O)OCS(C)(=O)=O + [H]", "bond_dissociation_enthalpy_kj_per_mol": 343.2}
{"substituent": "hydroxy", "molecule": "CCC(O)C(=O)OCO", "product": "CC[C](O)C(=O)OCO + [H]", "bond_dissociation_enthalpy_kj_per_mol": 344.8}
{"substituent": "carboxy", "molecule": "CCC(O)C(=O)OCC(=O)O", "product": "CC[C](O)C(=O)OCC(=O)O + [H]", "bond_dissociation_enthalpy_kj_per_mol": 346.7}
{"substituent": "methylthio", "molecule": "CCC(O)C(=O)OCSC", "product": "CC[C](O)C(=O)OCSC + [H]", "bond_dissociation_enthalpy_kj_per_mol": 348.3}
{"substituent": "acetoxy", "molecule": "CCC(O)C(=O)OCOC(C)=O", "product": "CC[C](O)C(=O)OCOC(C)=O + [H]", "bond_dissociation_enthalpy_kj_per_mol": 349.2}
{"substituent": "dimethylamino", "molecule": "CCC(O)C(=O)OCN(C)C", "product": "CC[C](O)C(=O)OCN(C)C + [H]", "bond_dissociation_enthalpy_kj_per_mol": 349.2}
{"substituent": "hydroxymethyl", "molecule": "CCC(O)C(=O)OCCO", "product": "CC[C](O)C(=O)OCCO + [H]", "bond_dissociation_enthalpy_kj_per_mol": 351.0}
{"substituent": "vinyl", "molecule": "C=CCOC(=O)C(O)CC", "product": "C=CCOC(=O)[C](O)CC + [H]", "bond_dissociation_enthalpy_kj_per_mol": 354.3}

{"substituent": "cyclopropyl", "molecule": "O=C(O)CC(=O)C1CC1", "product": "O=C(O)[CH]C(=O)C1CC1 + [H]", "bond_dissociation_enthalpy_kj_per_mol": 381.9}
{"substituent": "4-methoxyphenyl", "molecule": "COc1ccc(C(=O)CC(=O)O)cc1", "product": "COc1ccc(C(=O)[CH]C(=O)O)cc1 + [H]", "bond_dissociation_enthalpy_kj_per_mol": 382.3}
{"substituent": "4-pyridyl", "molecule": "O=C(O)CC(=O)c1ccncc1", "product": "O=C(O)[CH]C(=O)c1ccncc1 + [H]", "bond_dissociation_enthalpy_kj_per_mol": 382.6}
{"substituent": "fluoromethyl", "molecule": "O=C(O)CC(=O)CF", "product": "O=C(O)[CH]C(=O)CF + [H]", "bond_dissociation_enthalpy_kj_per_mol": 387.0}
{"substituent": "difluoromethyl", "molecule": "O=C(O)CC(=O)C(F)F", "product": "O=C(O)[CH]C(=O)C(F)F + [H]", "bond_dissociation_enthalpy_kj_per_mol": 388.1}
{"substituent": "acetamido", "molecule": "CC(=O)NC(=O)CC(=O)O", "product": "CC(=O)NC(=O)[CH]C(=O)O + [H]", "bond_dissociation_enthalpy_kj_per_mol": 394.5}
{"substituent": "fluoro", "molecule": "O=C(O)CC(=O)F", "product": "O=C(O)[CH]C(=O)F + [H]", "bond_dissociation_enthalpy_kj_per_mol": 395.1}
{"substituent": "carboxy", "molecule": "O=C(O)CC(=O)C(=O)O", "product": "O=C(O)[CH]C(=O)C(=O)O + [H]", "bond_dissociation_enthalpy_kj_per_mol": 395.3}